## Computed deprotonation enthalpies of ON=Cn1ccnc1 (gas phase, 298.15 K, from a machine-learned potential, ±0.5 kcal/mol)

{"ion_formed": "[O-]N=Cn1ccnc1", "atom": "O", "deprotonation_enthalpy_kcal_per_mol": 347.6}